## Isomers of C10H18S (computed, gas phase, 298.15 K, ±0.2 kcal/mol)

isomer: ΔH relative to the lowest isomer listed (kcal/mol)
- CS[C@H]1CCCC[C@H]1C1CC1: 0.0
- CS[C@H]1CCCC[C@@H]1C1CC1: 0.0